# Enthalpies of homolysis of CCC1CC(C(C)(C)C)OC1=O, computed (isolated molecules, 298.15 K, ±0.5 kcal/mol)

bond: radicals formed | enthalpy of homolysis (kcal/mol)
C-C: ethyl radical, [CH2]C + CC(C)(C)C1C[CH]C(=O)O1 | 84.5
C-C: CCC1C[CH]OC1=O + tert-butyl radical, C[C](C)C | 86.9
C-C: CCC1CC([C](C)C)OC1=O + methyl radical, [CH3] | 88.3
C-C: methyl radical, [CH3] + [CH2]C1CC(C(C)(C)C)OC1=O | 90.4
C-H: CC[C]1CC(C(C)(C)C)OC1=O + hydrogen atom, [H] | 91.4
C-H: CCC1C[C](C(C)(C)C)OC1=O + hydrogen atom, [H] | 96.0
C-H: CCC1[CH]C(C(C)(C)C)OC1=O + hydrogen atom, [H] | 98.5
C-H: C[CH]C1CC(C(C)(C)C)OC1=O + hydrogen atom, [H] | 99.0
C-H: [CH2]CC1CC(C(C)(C)C)OC1=O + hydrogen atom, [H] | 101.5
C-H: [CH2]C(C)(C)C1CC(CC)C(=O)O1 + hydrogen atom, [H] | 102.5